# Electron affinities of radicals, calculated (isolated molecules, 298.15 K, ±0.5 kcal/mol)

radical: anion | electron affinity (kcal/mol)
- O=C1[CH]CC(C(=O)O)CC1S: O=C1[CH-]CC(C(=O)O)CC1S | 52.5
- O=C(O)[C]1CCC(=O)C(S)C1: O=C(O)[C-]1CCC(=O)C(S)C1 | 50.3
- [O]C(=O)C1CCC(=O)C(S)C1: O=C1CCC(C(=O)[O-])CC1S | 91.4
- O=C1CCC(C(=O)O)C[C]1S: O=C1CCC(C(=O)O)C[C-]1S | 42.7
- O=C1CCC(C(=O)O)CC1[S]: O=C1CCC(C(=O)O)CC1[S-] | 64.9